## Reaction thermochemistry, calculated (isolated molecules, 298.15 K, ±0.6 kcal/mol)

| reaction | ΔH (kcal/mol) |
| --- | --- |
| CC(CO)P(C)(C)=O → CC(C=O)P(C)(C)=O + [H][H] (hydrogen) | 20.2 |
| CC(CO)P(C)(C)=O + ClCl (chlorine) → CC(CO)P(C)(=O)CCl + Cl (hydrogen chloride) | -24.5 |
| CC(CO)P(C)(C)=O → C=C(C)P(C)(C)=O + O (water) | 10.7 |
| CC(CO)P(C)(C)=O + C (methane) → CC (ethane) + CP(C)(=O)CCO | 3.1 |
| CC(=O)OC1CC1=O + ClCl (chlorine) → CC(=O)OC1C(=O)C1Cl + Cl (hydrogen chloride) | -24.5 |
| CC(=O)OC1CC1=O + NO (hydroxylamine) → CC(=O)OC1CC1=NO + O (water) | -13.5 |
| CC(=O)OC1CC1=O + ClCl (chlorine) → CC(=O)OC1(Cl)CC1=O + Cl (hydrogen chloride) | -26.4 |
| CC(=O)OC1CC1=O + C (methane) → CC (ethane) + O=COC1CC1=O | 10.5 |
| CC#CC1C=CCOO1 + O (water) → CC#CC1CC(O)COO1 | -12.8 |
| CC#CC1C=CCOO1 + Cl (hydrogen chloride) → CC#CC1OOCCC1Cl | -16.8 |
| CC#CC1C=CCOO1 + Br (hydrogen bromide) → CC#CC1CC(Br)COO1 | -19.4 |
| CC#CC1C=CCOO1 + ClCl (chlorine) → ClCC#CC1C=CCOO1 + Cl (hydrogen chloride) | -23.7 |
| CC(C)CNCC#N + C (methane) → CC(C)C (isobutane) + CNCC#N | 4.3 |
| CC(C)CNCC#N + ClCl (chlorine) → CC(C)C(Cl)NCC#N + Cl (hydrogen chloride) | -34.4 |
| CC(C)CNCC#N + O (water) → CC(C)CNCC(N)=O | -20.0 |
| CC(C)CNCC#N + C (methane) → CC (ethane) + CCCNCC#N | 4.3 |
| C=CC(N)OC=CCF + Cl (hydrogen chloride) → C=CC(N)OC(Cl)CCF | -17.0 |
| C=CC(N)OC=CCF + C=CC=C (1,3-butadiene) → NC(OC=CCF)C1CC=CCC1 | -40.0 |
| C=CC(N)OC=CCF + Br (hydrogen bromide) → CC(Br)C(N)OC=CCF | -18.8 |
| C=CC(N)OC=CCF + [H][H] (hydrogen) → C=CC(N)OCCCF | -26.5 |
| O=C1CCC1CCO + CO (methanol) → COC1(O)CCC1CCO | -8.8 |
| O=C1CCC1CCO + CN (methylamine) → CN=C1CCC1CCO + O (water) | -2.8 |
| O=C1CCC1CCO + C (methane) → CCC1CCC1=O + CO (methanol) | 7.8 |
| O=C1CCC1CCO → O=CCC1CCC1=O + [H][H] (hydrogen) | 18.3 |
| CSc1cnccn1 + O[N+](=O)[O-] (nitric acid) → CSc1cncc([N+](=O)[O-])n1 + O (water) | -27.1 |
| CSc1cnccn1 + ClCl (chlorine) → ClCSc1cnccn1 + Cl (hydrogen chloride) | -25.6 |
| CSc1cnccn1 + ClCl (chlorine) → CSc1cnc(Cl)cn1 + Cl (hydrogen chloride) | -29.4 |
| CSc1cnccn1 + OO (hydrogen peroxide) → CS(=O)c1cnccn1 + O (water) | -47.1 |
| CC#CCNC(=O)CF + O (water) → CC#CCN + O=C(O)CF | 9.3 |
| CC#CCNC(=O)CF + C (methane) → C#CCNC(=O)CF + CC (ethane) | 7.4 |
| CC#CCNC(=O)CF + C (methane) → CC#CCNC=O + CCF | 6.8 |
| CC#CCNC(=O)CF + [H][H] (hydrogen) → CC=CCNC(=O)CF | -40.5 |
| O=CC1CCCC1C=O + C#N (hydrogen cyanide) → N#CC(O)C1CCCC1C=O | -15.2 |
| O=CC1CCCC1C=O + OO (hydrogen peroxide) → O=CC1CCCC1C(=O)O + O (water) | -87.9 |
| O=CC1CCCC1C=O + C (methane) → C=O (formaldehyde) + CC1CCCC1C=O | 11.3 |
| O=CC1CCCC1C=O + [H][H] (hydrogen) → O=CC1CCCC1CO | -17.6 |
| Oc1ccc(S)s1 + ClCl (chlorine) → Oc1sc(S)cc1Cl + Cl (hydrogen chloride) | -28.8 |
| Oc1ccc(S)s1 + ClCl (chlorine) → Oc1cc(Cl)c(S)s1 + Cl (hydrogen chloride) | -27.5 |
| Oc1ccc(S)s1 + O[N+](=O)[O-] (nitric acid) → O=[N+]([O-])c1cc(S)sc1O + O (water) | -35.1 |
| Oc1ccc(S)s1 + O[N+](=O)[O-] (nitric acid) → O=[N+]([O-])c1cc(O)sc1S + O (water) | -28.0 |
| CCC(Cl)C(=O)O + O (water) → CCC(O)C(=O)O + Cl (hydrogen chloride) | 0.6 |
| CCC(Cl)C(=O)O → CCCCl + O=C=O (carbon dioxide) | -9.4 |
| CCC(Cl)C(=O)O + ClCl (chlorine) → CCC(Cl)(Cl)C(=O)O + Cl (hydrogen chloride) | -24.7 |
| CCC(Cl)C(=O)O + C (methane) → CCC(C)Cl + O=CO (formic acid) | 3.8 |
| NCCC(=O)NCN + C (methane) → CCC(=O)NCN + CN (methylamine) | 7.1 |
| NCCC(=O)NCN + ClCl (chlorine) → NCCC(=O)NC(N)Cl + Cl (hydrogen chloride) | -32.1 |
| NCCC(=O)NCN + ClCl (chlorine) → NCNC(=O)CC(N)Cl + Cl (hydrogen chloride) | -33.2 |